Computed effects of one substituent (isolated molecules, 298.15 K, ±2 kJ/mol):

Bond dissociation enthalpy:

{"substituent": "methoxymethyl", "molecule": "COCCCCN(C)C", "product": "COCCC[CH]N(C)C + [H]", "bond_dissociation_enthalpy_kj_per_mol": 383.8}
{"substituent": "benzyl", "molecule": "CN(C)CCCCc1ccccc1", "product": "CN(C)[CH]CCCc1ccccc1 + [H]", "bond_dissociation_enthalpy_kj_per_mol": 384.5}
{"substituent": "methylthio", "molecule": "CSCCCN(C)C", "product": "CSCC[CH]N(C)C + [H]", "bond_dissociation_enthalpy_kj_per_mol": 385.0}
{"substituent": "tert-butyl", "molecule": "CN(C)CCCC(C)(C)C", "product": "CN(C)[CH]CCC(C)(C)C + [H]", "bond_dissociation_enthalpy_kj_per_mol": 385.2}
{"substituent": "isopropyl", "molecule": "CC(C)CCCN(C)C", "product": "CC(C)CC[CH]N(C)C + [H]", "bond_dissociation_enthalpy_kj_per_mol": 385.2}
{"substituent": "aminomethyl", "molecule": "CN(C)CCCCN", "product": "CN(C)[CH]CCCN + [H]", "bond_dissociation_enthalpy_kj_per_mol": 385.9}
{"substituent": "cyclopropyl", "molecule": "CN(C)CCCC1CC1", "product": "CN(C)[CH]CCC1CC1 + [H]", "bond_dissociation_enthalpy_kj_per_mol": 386.7}
{"substituent": "trifluoromethyl", "molecule": "CN(C)CCCC(F)(F)F", "product": "CN(C)[CH]CCC(F)(F)F + [H]", "bond_dissociation_enthalpy_kj_per_mol": 386.8}
{"substituent": "mercapto", "molecule": "CN(C)CCCS", "product": "CN(C)[CH]CCS + [H]", "bond_dissociation_enthalpy_kj_per_mol": 386.9}
{"substituent": "phenyl", "molecule": "CN(C)CCCc1ccccc1", "product": "CN(C)[CH]CCc1ccccc1 + [H]", "bond_dissociation_enthalpy_kj_per_mol": 387.1}
{"substituent": "carboxy", "molecule": "CN(C)CCCC(=O)O", "product": "CN(C)[CH]CCC(=O)O + [H]", "bond_dissociation_enthalpy_kj_per_mol": 389.9}
{"substituent": "hydroxymethyl", "molecule": "CN(C)CCCCO", "product": "CN(C)[CH]CCCO + [H]", "bond_dissociation_enthalpy_kj_per_mol": 400.0}

{"substituent": "dimethylphosphino", "molecule": "CC(=O)NCC(=N)OCP(C)C", "product": "[CH2]NC(C)=O + CP(C)CO[C]=N", "bond_dissociation_enthalpy_kj_per_mol": 364.8}
{"substituent": "H", "molecule": "COC(=N)CNC(C)=O", "product": "CO[C]=N + [CH2]NC(C)=O", "bond_dissociation_enthalpy_kj_per_mol": 367.2}
{"substituent": "propargyl", "molecule": "C#CCCOC(=N)CNC(C)=O", "product": "C#CCCO[C]=N + [CH2]NC(C)=O", "bond_dissociation_enthalpy_kj_per_mol": 367.2}
{"substituent": "4-chlorophenyl", "molecule": "CC(=O)NCC(=N)OCc1ccc(Cl)cc1", "product": "[CH2]NC(C)=O + N=[C]OCc1ccc(Cl)cc1", "bond_dissociation_enthalpy_kj_per_mol": 367.4}
{"substituent": "oxiranyl", "molecule": "CC(=O)NCC(=N)OCC1CO1", "product": "[CH2]NC(C)=O + N=[C]OCC1CO1", "bond_dissociation_enthalpy_kj_per_mol": 368.8}
{"substituent": "methylsulfonyl", "molecule": "CC(=O)NCC(=N)OCS(C)(=O)=O", "product": "[CH2]NC(C)=O + CS(=O)(=O)CO[C]=N", "bond_dissociation_enthalpy_kj_per_mol": 382.3}

Deprotonation enthalpy:

{"substituent": "nitro", "molecule": "O=C(NCBr)NC[N+](=O)[O-]", "product": "O=C(N[CH-][N+](=O)[O-])NCBr", "deprotonation_enthalpy_kj_per_mol": 1409.3}
{"substituent": "formyl", "molecule": "O=CCNC(=O)NCBr", "product": "O=C[CH-]NC(=O)NCBr", "deprotonation_enthalpy_kj_per_mol": 1414.5}
{"substituent": "acetyl", "molecule": "CC(=O)CNC(=O)NCBr", "product": "CC(=O)[CH-]NC(=O)NCBr", "deprotonation_enthalpy_kj_per_mol": 1429.9}
{"substituent": "carboxy", "molecule": "O=C(O)CNC(=O)NCBr", "product": "O=C(O)[CH-]NC(=O)NCBr", "deprotonation_enthalpy_kj_per_mol": 1447.0}
{"substituent": "cyano", "molecule": "N#CCNC(=O)NCBr", "product": "N#C[CH-]NC(=O)NCBr", "deprotonation_enthalpy_kj_per_mol": 1455.8}
{"substituent": "methylsulfonyl", "molecule": "CS(=O)(=O)CNC(=O)NCBr", "product": "CS(=O)(=O)[CH-]NC(=O)NCBr", "deprotonation_enthalpy_kj_per_mol": 1457.2}
{"substituent": "methoxycarbonyl", "molecule": "COC(=O)CNC(=O)NCBr", "product": "COC(=O)[CH-]NC(=O)NCBr", "deprotonation_enthalpy_kj_per_mol": 1463.5}
{"substituent": "carbamoyl", "molecule": "NC(=O)CNC(=O)NCBr", "product": "NC(=O)[CH-]NC(=O)NCBr", "deprotonation_enthalpy_kj_per_mol": 1479.4}